## Conformers (calculated, isolated molecules, atoms numbered as in the SMILES, hydrogens last, machine-learned potential, ±0.4 kJ/mol)

### CC(C)N(N)[C@H]1CNCNC[C@@H]1B(O)OCCO

conformer: shape, relative energy (kJ/mol)
1: C1-C2-N4-N5 -43°; C2-N4-N5-H26 43°; C2-N4-C6-C7 -64°; C11-C12-B13-O14 -151°; C12-B13-O14-H38 -3°, 0.00
2: C1-C2-N4-N5 78°; C2-N4-N5-H26 -141°; C2-N4-C6-C7 -53°; C11-C12-B13-O14 -50°; C12-B13-O14-H38 3°; hydrogen bond N5-H···O18 2.30 Å; hydrogen bond O18-H···O14 2.08 Å, 11.33

### CP(C)c1snc2c([Si](C)(C)CCCO)nnnc12

1: C1-P2-C4-S5 22°; C7-C8-Si9-C10 59°; C8-Si9-C12-C13 -86°; Si9-C12-C13-C14 65°; C12-C13-C14-O15 60°; hydrogen bond O15-H···N16 2.01 Å, 0.00
2: C1-P2-C4-S5 22°; C7-C8-Si9-C10 176°; C8-Si9-C12-C13 -77°; Si9-C12-C13-C14 54°; C12-C13-C14-O15 55°, 11.25
3: C1-P2-C4-S5 -125°; C7-C8-Si9-C10 -161°; C8-Si9-C12-C13 -75°; Si9-C12-C13-C14 71°; C12-C13-C14-O15 -64°, 13.95
4: C1-P2-C4-S5 -128°; C7-C8-Si9-C10 -173°; C8-Si9-C12-C13 -58°; Si9-C12-C13-C14 177°; C12-C13-C14-O15 -65°, 15.10
5: C1-P2-C4-S5 -125°; C7-C8-Si9-C10 -60°; C8-Si9-C12-C13 180°; Si9-C12-C13-C14 -178°; C12-C13-C14-O15 61°, 17.84

### CN(CO)c1nnc(O)s1

1: C1-N2-C3-O4 -75°; N2-C3-O4-H16 -72°; C1-N2-C5-N6 143°; N7-C8-O9-H17 -1°; hydrogen bond O4-H···N6 2.26 Å, 0.00
2: C1-N2-C3-O4 -64°; N2-C3-O4-H16 -68°; C1-N2-C5-N6 -154°; N7-C8-O9-H17 1°, 15.94
3: C1-N2-C3-O4 -69°; N2-C3-O4-H16 -178°; C1-N2-C5-N6 -11°; N7-C8-O9-H17 0°, 18.76
4: C1-N2-C3-O4 -73°; N2-C3-O4-H16 -72°; C1-N2-C5-N6 142°; N7-C8-O9-H17 176°; hydrogen bond O4-H···N6 2.27 Å, 18.84

### O=[N+]([O-])c1ccc(CP)cc1

1: O1-N2-C4-C5 180°; C6-C7-C8-P9 -89°; C7-C8-P9-H16 47°, 0.00
2: O1-N2-C4-C5 179°; C6-C7-C8-P9 -85°; C7-C8-P9-H16 -71°, 2.51